Calculated bond strengths of FC(F)(F)Oc1cccc(C=CCl)c1 (isolated molecules, 298.15 K, from a machine-learned potential, ±0.6 kcal/mol):

bond: radicals formed | bond dissociation enthalpy (kcal/mol)
C-F: fluorine atom, [F] + F[C](F)Oc1cccc(C=CCl)c1 | 126.9
C-O: F[C](F)F + [O]c1cccc(C=CCl)c1 | 81.7
C-O: [O]C(F)(F)F + ClC=Cc1c[c]ccc1 | 110.0
C-C: FC(F)(F)Oc1c[c]ccc1 + [CH]=CCl | 117.0
C-Cl: [CH]=Cc1cccc(OC(F)(F)F)c1 + chlorine atom, [Cl] | 94.3
C-H: FC(F)(F)Oc1[c]ccc(C=CCl)c1 + hydrogen atom, [H] | 114.4
C-H: FC(F)(F)Oc1c[c]cc(C=CCl)c1 + hydrogen atom, [H] | 113.2
C-H: FC(F)(F)Oc1cc[c]c(C=CCl)c1 + hydrogen atom, [H] | 113.1
C-H: FC(F)(F)Oc1cccc([C]=CCl)c1 + hydrogen atom, [H] | 104.3
C-H: FC(F)(F)Oc1cccc(C=[C]Cl)c1 + hydrogen atom, [H] | 108.4
C-H: FC(F)(F)Oc1[c]c(C=CCl)ccc1 + hydrogen atom, [H] | 112.6